Bond dissociation enthalpy by substituent, calculated (isolated molecules, 298.15 K, machine-learned potential, ±0.03 eV)

substituent	molecule	product	bond dissociation enthalpy (eV)
carboxy	COC(=O)CC(OC(C)=O)C(=O)O	COC(=O)CC([O])C(=O)O + C[C]=O	4.310
2-oxopropyl	COC(=O)CC(CC(C)=O)OC(C)=O	COC(=O)CC([O])CC(C)=O + C[C]=O	4.313
H	COC(=O)CCOC(C)=O	COC(=O)CC[O] + C[C]=O	4.345
isopropenyl	C=C(C)C(CC(=O)OC)OC(C)=O	C=C(C)C([O])CC(=O)OC + C[C]=O	4.350
vinyl	C=CC(CC(=O)OC)OC(C)=O	C=CC([O])CC(=O)OC + C[C]=O	4.370
4-fluorophenyl	COC(=O)CC(OC(C)=O)c1ccc(F)cc1	COC(=O)CC([O])c1ccc(F)cc1 + C[C]=O	4.374
cyanomethyl	COC(=O)CC(CC#N)OC(C)=O	COC(=O)CC([O])CC#N + C[C]=O	4.399

substituent	molecule	product	bond dissociation enthalpy (eV)
mercapto	O=C(NC(S)Cc1ccccc1)c1ccccc1	[NH]C(=O)c1ccccc1 + S[CH]Cc1ccccc1	3.913
amino	NC(Cc1ccccc1)NC(=O)c1ccccc1	N[CH]Cc1ccccc1 + [NH]C(=O)c1ccccc1	4.016
chloro	O=C(NC(Cl)Cc1ccccc1)c1ccccc1	[NH]C(=O)c1ccccc1 + Cl[CH]Cc1ccccc1	4.134
bromo	O=C(NC(Br)Cc1ccccc1)c1ccccc1	[NH]C(=O)c1ccccc1 + Br[CH]Cc1ccccc1	4.179
methyl	CC(Cc1ccccc1)NC(=O)c1ccccc1	C[CH]Cc1ccccc1 + [NH]C(=O)c1ccccc1	4.188
H	O=C(NCCc1ccccc1)c1ccccc1	[NH]C(=O)c1ccccc1 + [CH2]Cc1ccccc1	4.197
hydroxy	O=C(NC(O)Cc1ccccc1)c1ccccc1	[NH]C(=O)c1ccccc1 + O[CH]Cc1ccccc1	4.252
fluoro	O=C(NC(F)Cc1ccccc1)c1ccccc1	[NH]C(=O)c1ccccc1 + F[CH]Cc1ccccc1	4.394

substituent	molecule	product	bond dissociation enthalpy (eV)
amino	Nc1cc(Cc2ccccc2)[nH]n1	NC1=N[N]C(Cc2ccccc2)=C1 + [H]	3.970
methoxy	COc1cc(Cc2ccccc2)[nH]n1	COC1=N[N]C(Cc2ccccc2)=C1 + [H]	4.182
vinyl	C=Cc1cc(Cc2ccccc2)[nH]n1	C=CC1=N[N]C(Cc2ccccc2)=C1 + [H]	4.306
methyl	Cc1cc(Cc2ccccc2)[nH]n1	CC1=N[N]C(Cc2ccccc2)=C1 + [H]	4.447
isopropyl	CC(C)c1cc(Cc2ccccc2)[nH]n1	CC(C)C1=N[N]C(Cc2ccccc2)=C1 + [H]	4.451
tert-butyl	CC(C)(C)c1cc(Cc2ccccc2)[nH]n1	CC(C)(C)C1=N[N]C(Cc2ccccc2)=C1 + [H]	4.456
bromo	Brc1cc(Cc2ccccc2)[nH]n1	BrC1=N[N]C(Cc2ccccc2)=C1 + [H]	4.496
trifluoromethyl	FC(F)(F)c1cc(Cc2ccccc2)[nH]n1	FC(F)(F)C1=N[N]C(Cc2ccccc2)=C1 + [H]	4.691